Conformers of COCN(C=O)Cc1ccc(F)cc1 (computed, gas phase, atoms numbered as in the SMILES, hydrogens last, from a machine-learned potential, ±0.1 kcal/mol)

conformer: shape | relative energy (kcal/mol)
- 1: C1-O2-C3-N4 -66°; O2-C3-N4-C5 111°; C3-N4-C5-O6 -178°; C3-N4-C7-C8 91°; N4-C7-C8-C9 -95° | 0.00
- 2: C1-O2-C3-N4 68°; O2-C3-N4-C5 -115°; C3-N4-C5-O6 -176°; C3-N4-C7-C8 76°; N4-C7-C8-C9 71° | 0.12
- 3: C1-O2-C3-N4 70°; O2-C3-N4-C5 -106°; C3-N4-C5-O6 -2°; C3-N4-C7-C8 64°; N4-C7-C8-C9 60° | 1.25
- 4: C1-O2-C3-N4 -175°; O2-C3-N4-C5 -107°; C3-N4-C5-O6 -178°; C3-N4-C7-C8 79°; N4-C7-C8-C9 68° | 1.65